Conformers of CC(C)c1cc(S)no1, computed (gas phase, atoms numbered as in the SMILES, hydrogens last, machine-learned potential, ±0.4 kJ/mol)

{"conformer": "1", "shape": "C1-C2-C4-C5 119°; C5-C6-S7-H18 -179°", "energy_above_the_lowest_kj_per_mol": 0.00}
{"conformer": "2", "shape": "C1-C2-C4-C5 118°; C5-C6-S7-H18 1°", "energy_above_the_lowest_kj_per_mol": 5.23}
{"conformer": "3", "shape": "C1-C2-C4-C5 62°; C5-C6-S7-H18 -4°", "energy_above_the_lowest_kj_per_mol": 8.10}